Relaxed molecules, calculated positions (pm). Atoms in the order of the SMILES, hydrogens last

NC(=O)CCC(=O)CCO

atom x y z
N1 -66.2 311.5 -6.3
C2 -72.9 178.1 14.7
O3 -136.9 104.9 -59.3
C4 -1.3 127.7 138.3
C5 21.6 -21.7 130.0
C6 108.4 -57.8 11.4
O7 181.4 24.4 -40.0
C8 95.7 -197.5 -43.2
C9 -13.7 -201.5 -150.9
O10 -142.5 -176.6 -99.6
H11 -0.7 368.0 44.2
H12 -106.9 348.1 -90.4
H13 93.2 180.7 149.1
H14 -63.4 152.3 224.7
H15 72.3 -58.0 219.9
H16 -72.4 -76.3 122.8
H17 69.5 -267.9 35.9
H18 190.9 -225.9 -88.1
H19 -15.5 -301.2 -194.6
H20 11.8 -130.3 -229.8
H21 -152.8 -81.0 -89.0

Angles: N1–C2–O3 122°, N1–C2–C4 116°, O3–C2–C4 123°, C2–C4–C5 111°, C4–C5–C6 111°, C5–C6–O7 121°, C5–C6–C8 117°, O7–C6–C8 122°, C6–C8–C9 110°, C8–C9–O10 113°

C[Si](C)(C)NC(=S)NS(C)(=O)=O

atom x y z
C1 -226.1 -213.3 -19.1
Si2 -161.1 -42.0 9.7
C3 -237.8 77.9 -110.3
C4 -186.3 15.7 184.2
N5 11.0 -31.5 -34.1
C6 112.3 -98.0 23.0
S7 98.1 -206.8 147.0
N8 240.3 -73.4 -28.8
S9 293.2 65.5 -100.4
C10 286.6 186.2 27.7
O11 197.0 102.6 -199.5
O12 429.0 41.1 -134.2
H13 -333.4 -215.8 0.7
H14 -210.4 -243.7 -122.7
H15 -177.2 -285.7 45.8
H16 -218.4 48.9 -213.7
H17 -199.9 179.1 -95.9
H18 -346.0 80.8 -96.8
H19 -293.2 19.9 206.6
H20 -145.6 116.0 198.4
H21 -138.8 -51.2 255.6
H22 36.9 23.8 -115.1
H23 313.2 -125.8 17.7
H24 184.6 192.2 64.4
H25 355.4 157.1 106.6
H26 316.8 280.8 -16.8

Angles: C1–Si2–C3 111°, C1–Si2–C4 113°, C1–Si2–N5 111°, C3–Si2–C4 110°, C3–Si2–N5 102°, C4–Si2–N5 110°, Si2–N5–C6 127°, N5–C6–S7 125°, N5–C6–N8 116°, S7–C6–N8 118°, C6–N8–S9 127°, N8–S9–C10 104°, N8–S9–O11 108°, N8–S9–O12 105°, C10–S9–O11 108°, C10–S9–O12 109°, O11–S9–O12 122°

CC(=O)CC[C@@H](C(=O)O)[Si](C)(C)C

atom x y z
C1 188.3 327.7 -211.4
C2 121.2 252.1 -99.7
O3 14.1 286.6 -54.5
C4 194.9 130.8 -46.9
C5 111.4 44.4 46.1
C6 -2.7 -27.6 -26.4
C7 49.5 -131.6 -119.1
O8 150.3 -196.5 -103.6
O9 -31.3 -151.0 -226.1
Si10 -123.2 -106.4 98.9
C11 -242.5 -218.7 9.9
C12 -215.2 33.1 181.5
C13 -23.2 -203.6 222.7
H14 137.1 421.9 -228.7
H15 184.8 267.2 -302.0
H16 293.4 345.3 -188.3
H17 233.0 72.6 -131.3
H18 283.8 168.5 4.8
H19 175.7 -30.1 92.7
H20 70.2 107.5 124.9
H21 -62.8 43.3 -83.9
H22 8.6 -223.1 -276.4
H23 -316.6 -257.8 79.7
H24 -295.2 -165.5 -69.4
H25 -191.3 -303.5 -35.5
H26 -285.0 -5.7 255.8
H27 -147.3 101.8 232.0
H28 -272.2 90.8 108.5
H29 39.7 -138.4 283.3
H30 -88.8 -258.7 290.3
H31 41.6 -275.5 172.4

Angles: C1–C2–O3 122°, C1–C2–C4 116°, O3–C2–C4 122°, C2–C4–C5 114°, C4–C5–C6 113°, C5–C6–C7 111°, C5–C6–Si10 111°, C7–C6–Si10 110°, C6–C7–O8 126°, C6–C7–O9 113°, O8–C7–O9 121°, C6–Si10–C11 110°, C6–Si10–C12 107°, C6–Si10–C13 108°, C11–Si10–C12 110°, C11–Si10–C13 110°, C12–Si10–C13 111°

CC#C[C@@H](F)Cc1ccc(C#N)cc1

atom x y z
C1 350.8 -122.9 17.8
C2 262.2 -35.5 -58.2
C3 188.0 35.0 -121.9
C4 95.1 120.6 -194.9
F5 26.7 44.6 -289.7
C6 -7.4 188.1 -104.1
C7 -83.7 90.7 -18.9
C8 -47.9 70.2 114.2
C9 -115.2 -22.2 192.8
C10 -220.0 -96.1 137.6
C11 -289.9 -192.0 218.1
N12 -346.0 -269.5 283.3
C13 -256.9 -76.5 4.4
C14 -188.9 16.5 -72.7
H15 371.5 -213.6 -38.6
H16 304.8 -151.3 112.4
H17 445.3 -73.4 38.8
H18 149.9 196.8 -250.5
H19 46.0 259.3 -41.2
H20 -75.3 244.3 -168.3
H21 33.7 127.1 156.8
H22 -87.5 -37.5 296.0
H23 -338.1 -134.0 -37.5
H24 -216.9 31.2 -176.1

Angles: C1–C2–C3 179°, C2–C3–C4 178°, C3–C4–F5 109°, C3–C4–C6 113°, F5–C4–C6 108°, C4–C6–C7 113°, C6–C7–C8 120°, C6–C7–C14 121°, C8–C7–C14 119°, C7–C8–C9 121°, C8–C9–C10 120°, C9–C10–C11 120°, C9–C10–C13 120°, C11–C10–C13 120°, C10–C11–N12 180°, C10–C13–C14 120°, C7–C14–C13 121°